Calculated electron affinities of radicals (isolated molecules, 298.15 K, ±0.5 kcal/mol):

{"radical": "[C]#CCC=CC=CC#N", "anion": "[C-]#CCC=CC=CC#N", "electron_affinity_kcal_per_mol": 78.2}